## Bonds broken and formed, computed (gas phase, 298.15 K, bond dissociation enthalpies in kcal/mol, machine-learned potential, ±0.5 kcal/mol)

CC(C)CC(C)F + chlorine, ClCl → CC(C)C(Cl)C(C)F + hydrogen chloride, Cl: ΔH -30.1 kcal/mol
  broken: C-H in CC(C)CC(C)F 100.2, Cl-Cl in chlorine, ClCl 57.8
  formed: C-Cl in CC(C)C(Cl)C(C)F 85.1, H-Cl in hydrogen chloride, Cl 103.0

C#CCCC(=O)OCS + hydrogen, [H][H] → hydrogen sulfide, S + C#CCCC(=O)OC: ΔH -11.8 kcal/mol
  broken: S-C in C#CCCC(=O)OCS 74.5, H-H in hydrogen, [H][H] 104.1
  formed: S-H in hydrogen sulfide, S 90.9, C-H in C#CCCC(=O)OC 99.5